Bonds broken and formed, computed (isolated molecules, 298.15 K, bond dissociation enthalpies in kJ/mol, from a machine-learned potential, ±1.8 kJ/mol):

CSNC(=O)O + [H][H] → O=CO + CSN
Broken: C-N in CSNC(=O)O 334.7, H-H in [H][H] 435.4
Formed: C-H in O=CO 411.6, N-H in CSN 345.2
ΔH = 770.1 - 756.8 = 13.3 kJ/mol